Geometry, calculated (isolated molecules, Å, at the energy minimum):

N#CC[C@@H]1C[C@H]1c1ccc(N)cc1, C11H12N2:

25
N#CC[C@@H]1C[C@H]1c1ccc(N)cc1
H -0.538 1.566 -1.122
C -1.803 -2.564 -1.577
C -0.862 -3.683 -1.642
C 0.112 2.496 0.679
N -0.097 -4.548 -1.692
H -2.422 -2.596 -2.475
H 0.655 -1.771 -2.696
H -2.458 -2.725 -0.721
C 1.136 1.068 2.308
N 0.846 3.430 2.797
C -0.068 1.406 -0.160
C 0.719 2.343 1.926
C -1.107 -1.224 -1.464
H 1.594 3.334 3.463
H 0.343 0.025 -2.586
H -1.800 -0.395 -1.405
H 0.566 -1.979 -0.254
H -0.223 3.477 0.366
C 0.190 -0.956 -2.160
C 0.152 -1.062 -0.654
H 1.282 -0.997 1.781
C 0.949 -0.017 1.463
H 1.603 0.925 3.274
H 0.889 4.322 2.334
C 0.344 0.126 0.215

Rotational constants (GHz): 2.540, 0.348, 0.325

N#CC[C@@H]1C[C@@H]1c1ccccc1, C11H11N:

23
N#CC[C@@H]1C[C@@H]1c1ccccc1
H 0.331 -2.403 0.162
H -0.560 2.575 3.199
C 0.795 1.269 2.163
H -0.026 0.867 -1.663
H -2.356 -0.318 0.603
H 1.074 -1.975 -2.115
C 2.028 0.602 -1.873
H -2.579 1.550 2.198
H -1.775 -0.922 -1.549
C -0.054 -1.491 -0.276
H 1.901 -0.149 0.994
C 0.656 0.176 -2.160
C -1.597 1.182 1.937
N 3.119 0.906 -1.640
C -0.464 1.755 2.501
C -0.214 -0.361 0.684
C -1.470 0.130 1.034
H 0.489 0.261 -3.234
C 0.406 -1.238 -1.692
C 0.919 0.218 1.263
C -1.006 -1.671 -1.426
H 1.682 1.711 2.595
H -1.298 -2.672 -1.705

Rotational constants (GHz): 1.403, 0.774, 0.567

N#CC[C@@H]1C[C@H]1c1cccs1, C9H9NS:

20
N#CC[C@@H]1C[C@H]1c1cccs1
C 2.496 -0.915 0.844
H 0.373 -0.808 -1.942
C 3.324 0.256 0.557
H 1.919 0.136 -1.704
H 0.534 -1.726 0.345
S -1.746 0.644 1.626
C -3.322 0.482 -0.373
H -4.217 0.448 -0.974
H 3.059 -1.802 0.551
H -4.184 0.712 1.638
H -1.773 0.300 -1.949
H 0.969 1.313 0.223
C -2.002 0.398 -0.899
C 1.040 -0.307 -1.258
C -3.334 0.620 0.984
C -1.035 0.473 0.065
N 3.955 1.193 0.310
C 1.165 -0.876 0.124
C 0.434 0.424 -0.090
H 2.344 -0.964 1.922

Rotational constants (GHz): 2.499, 0.502, 0.464

N#Cc1ccc([C@@H]2C[C@H]2C#N)cc1, C11H8N2:

21
N#Cc1ccc([C@@H]2C[C@H]2C#N)cc1
C 0.725 1.592 -1.793
C -1.169 -0.023 0.912
H -0.652 3.248 -1.248
C 0.375 1.511 -0.323
C -1.468 -1.248 1.489
C 0.972 -0.863 0.208
C 0.050 0.182 0.268
C 1.772 2.488 -2.203
H 0.947 2.175 0.312
C -0.539 -2.287 1.422
C -0.571 2.173 -1.272
N -1.098 -4.587 2.480
H -1.888 0.783 0.960
C -0.847 -3.560 2.008
H 1.397 -2.905 0.728
H -1.469 1.638 -1.541
N 2.613 3.219 -2.515
H -2.414 -1.408 1.987
H 0.660 0.677 -2.363
H 1.919 -0.711 -0.293
C 0.685 -2.094 0.779

Rotational constants (GHz): 2.983, 0.344, 0.316